Computed enthalpies of homolysis (gas phase, 298.15 K, from a machine-learned potential, ±0.5 kcal/mol)

**C[Si](C)(C)c1ncc(C#N)c(NO)n1**

bond: radicals formed | enthalpy of homolysis (kcal/mol)
- N-O: C[Si](C)(C)c1ncc(C#N)c([NH])n1 + [OH] | 59.2
- O-H: C[Si](C)(C)c1ncc(C#N)c(N[O])n1 + [H] | 77.4
- N-H: C[Si](C)(C)c1ncc(C#N)c([N]O)n1 + [H] | 80.2
- C-N: C[Si](C)(C)c1n[c]c(C#N)cn1 + [NH]O | 87.1
- C-Si: [CH3] + C[Si](C)c1ncc(C#N)c(NO)n1 | 91.2
- C-Si: C[Si](C)C + N#Cc1cn[c]nc1NO | 100.0
- C-H: [CH2][Si](C)(C)c1ncc(C#N)c(NO)n1 + [H] | 101.5
- C-H: C[Si](C)(C)c1n[c]c(C#N)c(NO)n1 + [H] | 107.9
- C-C: C[Si](C)(C)c1nc[c]c(NO)n1 + [C]#N | 134.0

**C[Si](C)(C)c1ncc(CCc2ccc(F)c(C(F)F)c2)cn1**

- C-C: [CH2]c1cnc([Si](C)(C)C)nc1 + [CH2]c1ccc(F)c(C(F)F)c1 | 67.6
- C-H: C[Si](C)(C)c1ncc([CH]Cc2ccc(F)c(C(F)F)c2)cn1 + [H] | 90.4
- C-H: C[Si](C)(C)c1ncc(C[CH]c2ccc(F)c(C(F)F)c2)cn1 + [H] | 90.6
- C-Si: [CH3] + C[Si](C)c1ncc(CCc2ccc(F)c(C(F)F)c2)cn1 | 91.2
- C-H: C[Si](C)(C)c1ncc(CCc2ccc(F)c([C](F)F)c2)cn1 + [H] | 96.4
- C-Si: C[Si](C)C + Fc1ccc(CCc2cn[c]nc2)cc1C(F)F | 99.2
- C-H: [CH2][Si](C)(C)c1ncc(CCc2ccc(F)c(C(F)F)c2)cn1 + [H] | 101.4
- C-H: C[Si](C)(C)c1n[c]c(CCc2ccc(F)c(C(F)F)c2)cn1 + [H] | 104.7
- C-C: C[Si](C)(C)c1nc[c]cn1 + [CH2]Cc1ccc(F)c(C(F)F)c1 | 105.8
- C-C: [CH2]Cc1cnc([Si](C)(C)C)nc1 + Fc1cc[c]cc1C(F)F | 105.9
- C-F: C[Si](C)(C)c1ncc(CCc2ccc(F)c([CH]F)c2)cn1 + [F] | 107.2
- C-C: C[Si](C)(C)c1ncc(CCc2c[c]c(F)cc2)cn1 + F[CH]F | 107.7
- C-H: C[Si](C)(C)c1ncc(CCc2[c]cc(F)c(C(F)F)c2)cn1 + [H] | 113.0
- C-H: C[Si](C)(C)c1ncc(CCc2[c]c(C(F)F)c(F)cc2)cn1 + [H] | 114.3
- C-H: C[Si](C)(C)c1ncc(CCc2c[c]c(F)c(C(F)F)c2)cn1 + [H] | 115.4
- C-F: C[Si](C)(C)c1ncc(CCc2cc[c]c(C(F)F)c2)cn1 + [F] | 125.9

**C[Si](C)(C)c1ncc(Cl)s1**

- C-Si: [CH3] + C[Si](C)c1ncc(Cl)s1 | 93.8
- C-Cl: C[Si](C)(C)c1nc[c]s1 + [Cl] | 97.4
- C-H: [CH2][Si](C)(C)c1ncc(Cl)s1 + [H] | 100.9
- C-Si: C[Si](C)C + Clc1cn[c]s1 | 105.1
- C-H: C[Si](C)(C)c1n[c]c(Cl)s1 + [H] | 115.4

**C[Si](C)(C)c1ncco1**

- C-Si: [CH3] + C[Si](C)c1ncco1 | 91.7
- C-H: [CH2][Si](C)(C)c1ncco1 + [H] | 101.7
- C-Si: C[Si](C)C + [c]1ncco1 | 112.2
- C-H: C[Si](C)(C)c1n[c]co1 + [H] | 118.4
- C-H: C[Si](C)(C)c1nc[c]o1 + [H] | 120.3

**C[Si](C)(C)c1nccs1**

- C-Si: [CH3] + C[Si](C)c1nccs1 | 93.6
- C-H: [CH2][Si](C)(C)c1nccs1 + [H] | 100.8
- C-Si: C[Si](C)C + [c]1nccs1 | 105.4
- C-H: C[Si](C)(C)c1n[c]cs1 + [H] | 114.1
- C-H: C[Si](C)(C)c1nc[c]s1 + [H] | 118.2

**C[Si](C)(C)c1ncn[nH]1**

- C-Si: [CH3] + C[Si](C)c1ncn[nH]1 | 92.6
- C-H: [CH2][Si](C)(C)c1ncn[nH]1 + [H] | 101.1
- N-H: C[Si](C)(C)C1=NC=N[N]1 + [H] | 109.3
- C-Si: C[Si](C)C + [c]1ncn[nH]1 | 112.2
- C-H: C[Si](C)(C)c1n[c]n[nH]1 + [H] | 118.3

**C[Si](C)(C)c1ncno1**

- C-Si: [CH3] + C[Si](C)c1ncno1 | 92.4
- C-H: [CH2][Si](C)(C)c1ncno1 + [H] | 101.8
- C-Si: C[Si](C)C + [c]1ncno1 | 113.8
- C-H: C[Si](C)(C)c1n[c]no1 + [H] | 118.5

**C[Si](C)(C)c1ncns1**

- C-Si: [CH3] + C[Si](C)c1ncns1 | 91.5
- C-H: [CH2][Si](C)(C)c1ncns1 + [H] | 100.7
- C-Si: C[Si](C)C + [c]1ncns1 | 107.2
- C-H: C[Si](C)(C)c1n[c]ns1 + [H] | 113.3